# Deprotonation enthalpies, computed (gas phase, 298.15 K, from a machine-learned potential, ±0.5 kcal/mol)

## C=CCC=CC(N)=O

ion formed: atom; deprotonation enthalpy (kcal/mol)
C=CCC=CC([NH-])=O: N; 357.6

## C=CCC=CCC(=O)O

C=CCC=CCC(=O)[O-]: O; 342.6
C=CCC=C[CH-]C(=O)O: C; 352.7

## C=CCC=CCCO

C=CCC=CCC[O-]: O; 371.7

## C=CCN

C=CC[NH-]: N; 394.4

## allyl alcohol, C=CCO

C=CC[O-]: O; 374.1